Conformers of CC(=O)NC1CCN(c2ccccc2)CC1 (computed, gas phase, atoms numbered as in the SMILES, hydrogens last, machine-learned potential, ±0.4 kJ/mol):

conformer	shape	energy above the lowest (kJ/mol)
1	C1-C2-N4-C5 -176°; C2-N4-C5-C6 77°; C7-N8-C9-C10 169°	0.00
2	C1-C2-N4-C5 -180°; C2-N4-C5-C6 152°; C7-N8-C9-C10 -59°	9.07
3	C1-C2-N4-C5 178°; C2-N4-C5-C6 -62°; C7-N8-C9-C10 -8°	9.10
4	C1-C2-N4-C5 10°; C2-N4-C5-C6 -152°; C7-N8-C9-C10 -60°	11.51
5	C1-C2-N4-C5 -13°; C2-N4-C5-C6 151°; C7-N8-C9-C10 170°	11.53